Calculated conformers of COC(COC(C)=O)OC (isolated molecules, atoms numbered as in the SMILES, hydrogens last, ±0.4 kJ/mol)

| conformer | shape | energy above the lowest (kJ/mol) |
| --- | --- | --- |
| 1 | C1-O2-C3-C4 171°; O2-C3-C4-O5 -172°; C3-C4-O5-C6 -105°; C4-O5-C6-C7 175°; O2-C3-O9-C10 -54° | 0.00 |
| 2 | C1-O2-C3-C4 -172°; O2-C3-C4-O5 -180°; C3-C4-O5-C6 177°; C4-O5-C6-C7 180°; O2-C3-O9-C10 64° | 3.71 |
| 3 | C1-O2-C3-C4 -91°; O2-C3-C4-O5 171°; C3-C4-O5-C6 -81°; C4-O5-C6-C7 -179°; O2-C3-O9-C10 -69° | 4.95 |
| 4 | C1-O2-C3-C4 -170°; O2-C3-C4-O5 65°; C3-C4-O5-C6 81°; C4-O5-C6-C7 179°; O2-C3-O9-C10 60° | 6.28 |
| 5 | C1-O2-C3-C4 -174°; O2-C3-C4-O5 -66°; C3-C4-O5-C6 -96°; C4-O5-C6-C7 174°; O2-C3-O9-C10 -157° | 7.31 |